Bonds broken and formed, calculated (isolated molecules, 298.15 K, bond dissociation enthalpies in kJ/mol, ±2 kJ/mol):

COCC#CCC(=O)OC + OO (hydrogen peroxide) → COCO + COC(=O)CC#CO: ΔH -206 kJ/mol
  broken: C-C in COCC#CCC(=O)OC 504, O-O in OO (hydrogen peroxide) 210
  formed: C-O in COCO 409, C-O in COC(=O)CC#CO 511